# Heats of reaction, calculated (isolated molecules, 298.15 K, ±3 kJ/mol)

reaction: type, reaction enthalpy (kJ/mol)
CN(C)C1CCC1 (dimethylaminocyclobutane) + ClCl (chlorine) ⇌ CN(C)C1(Cl)CCC1 + Cl (hydrogen chloride): chlorination of a saturated carbon, -157
O=[N+]([O-])c1ccc(N2CCN=N2)cc1 + O[N+](=O)[O-] (nitric acid) ⇌ O=[N+]([O-])c1ccc(N2CCN=N2)cc1[N+](=O)[O-] + O (water): nitration of the aromatic ring with nitric acid, -79
CS(=O)(=O)c1cc2ccc(C(F)(F)F)cc2o1 + C (methane) ⇌ Cc1ccc2cc(S(C)(=O)=O)oc2c1 + FC(F)F (fluoroform): exchange of groups with methane, 18
NC(=O)c1nc(Cl)cs1 + C (methane) ⇌ Cc1nc(Cl)cs1 + NC=O (formamide): exchange of groups with methane, 37